## Deprotonation enthalpies of C=C(OC)N1CNC(C(=O)NC2CCO2)C1(N)NO, calculated (gas phase, 298.15 K, ±0.03 eV)

ion formed: atom; deprotonation enthalpy (eV)
- C=C(OC)N1CNC(C(=O)[N-]C2CCO2)C1(N)NO: N; 14.932
- C=C(OC)N1CNC(C(=O)NC2CCO2)C1(N)N[O-]: O; 15.502
- C=C(OC)N1C[N-]C(C(=O)NC2CCO2)C1(N)NO: N; 15.543
- C=C(OC)N1CN[C-](C(=O)NC2CCO2)C1(N)NO: C; 15.665
- C=C(OC)N1CNC(C(=O)NC2CCO2)C1([NH-])NO: N; 15.793
- C=C(OC)N1CNC(C(=O)NC2CCO2)C1(N)[N-]O: N; 15.820